**Geometry and vibrations, calculated (isolated molecules, Å, at the energy minimum)**

**C=Cc1ccc2c(C=O)c[nH]c2c1, C11H9NO**

22
C=Cc1ccc2c(C=O)c[nH]c2c1 C11H9NO
C 3.8948 -1.3243 -0.1944
C 2.7605 -1.1952 -0.8897
C 1.4946 -0.6258 -0.4121
C 1.3409 -0.1265 0.9028
C 0.1519 0.4121 1.3490
C -0.9361 0.4610 0.4655
C -2.2899 0.9353 0.5671
C -2.9527 1.5479 1.7017
O -2.4238 1.7594 2.7751
C -2.8843 0.7039 -0.6533
N -1.9845 0.1215 -1.4945
C -0.7785 -0.0402 -0.8370
C 0.4201 -0.5820 -1.2931
H 3.9855 -1.0046 0.8337
H 4.7698 -1.7601 -0.6525
H 2.7478 -1.5395 -1.9181
H 2.1818 -0.1661 1.5799
H 0.0487 0.7919 2.3542
H -4.0093 1.8248 1.5331
H -3.8898 0.9174 -0.9743
H -2.1706 -0.1488 -2.4418
H 0.5232 -0.9622 -2.3014

Frequencies (harmonic, cm-1): 37, 93, 123, 143, 218, 236, 248, 356, 369, 414, 430, 463, 489, 551, 560, 628, 643, 711, 715, 773, 774, 831, 838, 843, 872, 921, 948, 986, 1012, 1015, 1042, 1099, 1118, 1174, 1181, 1263, 1277, 1321, 1334, 1366, 1384, 1421, 1441, 1465, 1489, 1538, 1578, 1614, 1674, 1681, 1734, 2920, 3148, 3161, 3176, 3197, 3221, 3248, 3254, 3682
Zero-point energy: 107.8 kcal/mol
Entropy at 298.15 K (vibrations below 60 cm^-1 counted as 60): 426.8 J/(mol K)
Rotational constants (GHz): 1.845, 0.505, 0.396

**C=Cc1ccc2c(Cl)c[nH]c2c1, C10H8ClN**

20
C=Cc1ccc2c(Cl)c[nH]c2c1 C10H8ClN
C -3.3277 -1.6694 -0.4846
C -2.6685 -0.5281 -0.2607
C -1.2161 -0.3602 -0.1357
C -0.3207 -1.4529 -0.2431
C 1.0421 -1.2912 -0.1262
C 1.5509 -0.0057 0.1057
C 2.8598 0.5363 0.2753
Cl 4.3222 -0.3538 0.2363
C 2.7416 1.8824 0.4737
N 1.4051 2.2123 0.4370
C 0.6607 1.0799 0.2129
C -0.7189 0.9162 0.0949
H -2.8234 -2.6181 -0.5993
H -4.4046 -1.6738 -0.5599
H -3.2448 0.3848 -0.1577
H -0.7171 -2.4416 -0.4226
H 1.7114 -2.1359 -0.2113
H 3.5033 2.6228 0.6379
H 1.0389 3.1378 0.5480
H -1.3941 1.7582 0.1793

Frequencies (harmonic, cm-1): 40, 102, 140, 196, 238, 245, 303, 365, 402, 429, 447, 509, 554, 560, 603, 636, 708, 762, 768, 792, 804, 828, 872, 918, 949, 969, 1015, 1023, 1041, 1104, 1156, 1180, 1237, 1270, 1327, 1328, 1356, 1375, 1420, 1463, 1495, 1535, 1566, 1615, 1672, 1680, 3148, 3161, 3176, 3191, 3208, 3248, 3276, 3694
Zero-point energy: 95.9 kcal/mol
Entropy at 298.15 K (vibrations below 60 cm^-1 counted as 60): 415.1 J/(mol K)
Rotational constants (GHz): 2.122, 0.462, 0.379

**CC(=O)Nc1c[nH]c2cc(Br)ccc12, C10H9BrN2O**

23
CC(=O)Nc1c[nH]c2cc(Br)ccc12 C10H9BrN2O
C 0.6699 1.2738 -3.8688
C 0.0700 1.5427 -2.5114
O -0.4663 2.5986 -2.2294
N 0.1970 0.5258 -1.6111
C -0.2200 0.5830 -0.2790
C -0.8622 1.6007 0.3742
N -1.0700 1.2148 1.6861
C -0.5678 -0.0401 1.8847
C -0.5439 -0.8278 3.0361
C 0.0435 -2.0719 2.9203
Br 0.1118 -3.1902 4.4441
C 0.5937 -2.5455 1.7190
C 0.5633 -1.7509 0.5875
C -0.0204 -0.4803 0.6600
H 1.6548 1.7370 -3.9120
H 0.0434 1.7408 -4.6221
H 0.7740 0.2124 -4.0849
H 0.6584 -0.3142 -1.9084
H -1.1787 2.5559 0.0036
H -1.5214 1.7775 2.3804
H -0.9593 -0.4904 3.9742
H 1.0384 -3.5286 1.6909
H 0.9920 -2.1233 -0.3338

Frequencies (harmonic, cm-1): 36, 52, 70, 96, 111, 202, 206, 214, 267, 319, 326, 363, 418, 422, 454, 482, 561, 587, 603, 612, 630, 695, 756, 783, 806, 817, 829, 862, 912, 948, 958, 1019, 1057, 1076, 1098, 1108, 1161, 1246, 1261, 1275, 1320, 1352, 1366, 1404, 1424, 1479, 1494, 1499, 1514, 1561, 1616, 1631, 1665, 1748, 3056, 3132, 3162, 3174, 3206, 3216, 3308, 3656, 3699
Zero-point energy: 109.2 kcal/mol
Entropy at 298.15 K (vibrations below 60 cm^-1 counted as 60): 480.7 J/(mol K)
Rotational constants (GHz): 1.947, 0.189, 0.172

**CC(=O)Nc1c[nH]c2cc(C(C)(C)C)ccc12, C14H18N2O**

35
CC(=O)Nc1c[nH]c2cc(C(C)(C)C)ccc12 C14H18N2O
C -2.6422 4.6012 2.8462
C -1.5280 4.2846 1.8793
O -0.7835 5.1440 1.4427
N -1.4062 2.9707 1.5417
C -0.4231 2.4470 0.6967
C 0.5765 3.1067 0.0327
N 1.3106 2.1764 -0.6799
C 0.7949 0.9244 -0.4784
C 1.2070 -0.3105 -0.9855
C 0.5007 -1.4483 -0.6262
C 0.8772 -2.8353 -1.1386
C -0.2976 -3.4222 -1.9294
C 2.0974 -2.7994 -2.0551
C 1.1979 -3.7510 0.0480
C -0.6116 -1.3184 0.2405
C -1.0183 -0.0997 0.7446
C -0.3075 1.0536 0.3861
H -2.1999 4.9494 3.7775
H -3.2368 5.4131 2.4357
H -3.2871 3.7504 3.0553
H -2.0522 2.3169 1.9440
H 0.8105 4.1531 0.0183
H 2.1083 2.3937 -1.2442
H 2.0607 -0.3641 -1.6455
H -1.1891 -3.5176 -1.3111
H -0.0386 -4.4140 -2.3040
H -0.5434 -2.7860 -2.7798
H 2.9754 -2.4115 -1.5380
H 1.9166 -2.1882 -2.9398
H 2.3277 -3.8109 -2.3901
H 0.3505 -3.8399 0.7264
H 2.0442 -3.3628 0.6149
H 1.4511 -4.7508 -0.3084
H -1.1659 -2.2038 0.5195
H -1.8761 -0.0510 1.4039

Frequencies (harmonic, cm-1): 36, 45, 56, 69, 95, 106, 197, 200, 216, 221, 241, 273, 288, 312, 334, 346, 351, 366, 393, 423, 433, 449, 478, 502, 520, 574, 605, 614, 632, 664, 714, 770, 788, 809, 817, 832, 850, 875, 944, 944, 955, 955, 960, 963, 1022, 1047, 1053, 1058, 1094, 1098, 1128, 1174, 1241, 1245, 1252, 1257, 1278, 1307, 1333, 1359, 1379, 1399, 1400, 1407, 1426, 1429, 1479, 1487, 1490, 1492, 1498, 1503, 1509, 1512, 1524, 1543, 1560, 1617, 1632, 1676, 1744, 3027, 3028, 3032, 3056, 3102, 3103, 3108, 3109, 3116, 3118, 3138, 3149, 3163, 3192, 3202, 3307, 3658, 3699
Zero-point energy: 186.1 kcal/mol
Entropy at 298.15 K (vibrations below 60 cm^-1 counted as 60): 543.3 J/(mol K)
Rotational constants (GHz): 1.377, 0.205, 0.186

**CC(=O)Nc1c[nH]c2cc(Cl)ccc12, C10H9ClN2O**

23
CC(=O)Nc1c[nH]c2cc(Cl)ccc12 C10H9ClN2O
C 0.8225 -3.5746 -1.8878
C 0.2687 -2.1736 -1.9606
O -0.2020 -1.7124 -2.9843
N 0.3268 -1.4615 -0.7991
C -0.1297 -0.1505 -0.6435
C -0.7076 0.6711 -1.5737
N -0.9922 1.8825 -0.9690
C -0.6062 1.8483 0.3411
C -0.6943 2.8269 1.3312
C -0.2089 2.4902 2.5792
Cl -0.2870 3.6646 3.8528
C 0.3494 1.2336 2.8623
C 0.4289 0.2743 1.8703
C -0.0520 0.5740 0.5902
H 0.0156 -4.2755 -2.0896
H 1.2699 -3.8125 -0.9253
H 1.5679 -3.6902 -2.6703
H 0.7315 -1.9018 0.0067
H -0.9314 0.4824 -2.6052
H -1.4286 2.6583 -1.4277
H -1.1170 3.8033 1.1452
H 0.7132 1.0335 3.8585
H 0.8626 -0.6906 2.0985

Frequencies (harmonic, cm-1): 30, 47, 73, 106, 122, 215, 218, 253, 279, 322, 357, 411, 420, 426, 455, 484, 566, 594, 609, 613, 634, 712, 757, 790, 807, 816, 831, 861, 926, 948, 958, 1022, 1058, 1087, 1099, 1111, 1158, 1246, 1262, 1275, 1321, 1353, 1368, 1407, 1425, 1479, 1495, 1500, 1519, 1561, 1618, 1633, 1668, 1746, 3058, 3143, 3149, 3175, 3207, 3217, 3309, 3658, 3696
Zero-point energy: 109.6 kcal/mol
Entropy at 298.15 K (vibrations below 60 cm^-1 counted as 60): 469.0 J/(mol K)
Rotational constants (GHz): 1.967, 0.272, 0.239